# Electron affinities of radicals, calculated (isolated molecules, 298.15 K, ±2 kJ/mol)

radical,anion,electron affinity (kJ/mol)
CC(=O)OCC(O)[CH]C#N,CC(=O)OCC(O)[CH-]C#N,203.8
[CH2]C(=O)OCC(O)CC#N,[CH2-]C(=O)OCC(O)CC#N,252.2
CC(=O)OCC([O])CC#N,CC(=O)OCC([O-])CC#N,284.1
[O]N=C(CBr)c1ccc([N+](=O)[O-])cc1,O=[N+]([O-])c1ccc(C(CBr)=N[O-])cc1,284.8